**Conformers, computed (gas phase, atoms numbered as in the SMILES, hydrogens last, ±0.4 kJ/mol)**

O=CC[C@H](CCl)O[C@]1(C(=O)/C=N/O)CC[C@@H]1Cl

conformer,shape,energy above the lowest (kJ/mol)
1,O1-C2-C3-C4 111°; C2-C3-C4-C5 178°; C3-C4-C5-Cl6 -64°; C3-C4-O7-C8 -162°; C4-O7-C8-C9 49°; hydrogen bond O13-H···O1 2.02 Å,0.00
2,O1-C2-C3-C4 -119°; C2-C3-C4-C5 -172°; C3-C4-C5-Cl6 68°; C3-C4-O7-C8 -126°; C4-O7-C8-C9 91°,10.95
3,O1-C2-C3-C4 4°; C2-C3-C4-C5 -171°; C3-C4-C5-Cl6 66°; C3-C4-O7-C8 -132°; C4-O7-C8-C9 108°,12.70
4,O1-C2-C3-C4 -89°; C2-C3-C4-C5 70°; C3-C4-C5-Cl6 74°; C3-C4-O7-C8 -130°; C4-O7-C8-C9 74°,13.71
5,O1-C2-C3-C4 -17°; C2-C3-C4-C5 -113°; C3-C4-C5-Cl6 61°; C3-C4-O7-C8 -52°; C4-O7-C8-C9 -39°,15.77

O=CC[C@](CO)(COC(F)(F)F)[C@]12CCO[C@H](O)[C@@H]1COCO2

conformer,shape,energy above the lowest (kJ/mol)
1,O1-C2-C3-C4 7°; C2-C3-C4-C5 154°; C3-C4-C5-O6 -166°; C4-C5-O6-H29 -68°; C3-C4-C7-O8 42°; hydrogen bond O6-H···O21 1.78 Å,0.00
2,O1-C2-C3-C4 151°; C2-C3-C4-C5 167°; C3-C4-C5-O6 -52°; C4-C5-O6-H29 -54°; C3-C4-C7-O8 50°; hydrogen bond O6-H···O8 2.01 Å,2.50
3,O1-C2-C3-C4 139°; C2-C3-C4-C5 159°; C3-C4-C5-O6 -163°; C4-C5-O6-H29 -63°; C3-C4-C7-O8 -73°; hydrogen bond O6-H···O21 1.77 Å,5.77
4,O1-C2-C3-C4 -139°; C2-C3-C4-C5 -42°; C3-C4-C5-O6 -43°; C4-C5-O6-H29 -60°; C3-C4-C7-O8 52°; hydrogen bond O6-H···O8 2.07 Å,6.06
5,O1-C2-C3-C4 -95°; C2-C3-C4-C5 74°; C3-C4-C5-O6 -161°; C4-C5-O6-H29 161°; C3-C4-C7-O8 -56°,14.33